# Enthalpies of homolysis, computed (gas phase, 298.15 K, some bonds left out, from a machine-learned potential, ±0.019 eV)

## CC(=O)N=CS(C)=O

bond: radicals formed | enthalpy of homolysis (eV)
- C-S: [CH]=NC(C)=O + C[S]=O | 2.221
- C-S: CC(=O)N=C[S]=O + methyl radical, [CH3] | 2.285
- C-C: methyl radical, [CH3] + CS(=O)C=N[C]=O | 2.966
- C-H: CC(=O)N=[C]S(C)=O + hydrogen atom, [H] | 4.122
- C-H: [CH2]C(=O)N=CS(C)=O + hydrogen atom, [H] | 4.247
- C-H: [CH2]S(=O)C=NC(C)=O + hydrogen atom, [H] | 4.394

## CN(C)CSCN(C)C

- C-S: [CH2]N(C)C + CN(C)C[S] | 2.855
- C-N: C[N]C + [CH2]SCN(C)C | 3.165
- C-N: methyl radical, [CH3] + C[N]CSCN(C)C | 3.482
- C-H: CN(C)[CH]SCN(C)C + hydrogen atom, [H] | 3.829
- C-H: [CH2]N(C)CSCN(C)C + hydrogen atom, [H] | 4.010

## NCC(=O)CN

- C-C: [CH2]N + NC[C]=O | 3.317
- C-H: N[CH]C(=O)CN + hydrogen atom, [H] | 3.322
- C-N: amino radical, [NH2] + [CH2]C(=O)CN | 3.483
- N-H: [NH]CC(=O)CN + hydrogen atom, [H] | 4.352

## C=CC=CC=C=O

- C-H: C=CC=C[C]=C=O + hydrogen atom, [H] | 4.015
- C-H: C=[C]C=CC=C=O + hydrogen atom, [H] | 4.240
- C-H: C=C[C]=CC=C=O + hydrogen atom, [H] | 4.529
- C-H: C=CC=[C]C=C=O + hydrogen atom, [H] | 4.635
- C-C: [CH]=CC=C + [CH]=C=O | 4.709
- C-H: [CH]=CC=CC=C=O + hydrogen atom, [H] | 4.851
- C-C: vinyl radical, [CH]=C + [CH]=CC=C=O | 5.102

## Brc1cncs1

- C-Br: bromine atom, [Br] + [c]1cncs1 | 3.624
- C-H: Brc1cn[c]s1 + hydrogen atom, [H] | 4.810
- C-H: Brc1[c]ncs1 + hydrogen atom, [H] | 5.023

## SCC=CCBr

- C-Br: [CH2]C=CCS + bromine atom, [Br] | 2.433
- C-S: sulfanyl radical, [SH] + [CH2]C=CCBr | 2.583
- C-H: S[CH]C=CCBr + hydrogen atom, [H] | 3.535
- C-H: SCC=C[CH]Br + hydrogen atom, [H] | 3.710
- S-H: [S]CC=CCBr + hydrogen atom, [H] | 3.809
- C-C: [CH2]S + [CH]=CCBr | 4.166
- C-C: [CH]=CCS + [CH2]Br | 4.403
- C-H: SCC=[C]CBr + hydrogen atom, [H] | 4.684
- C-H: SC[C]=CCBr + hydrogen atom, [H] | 4.712

## C#CC1CC(N)OC1=O

- C-H: C#C[C]1CC(N)OC1=O + hydrogen atom, [H] | 3.631
- C-N: C#CC1C[CH]OC1=O + amino radical, [NH2] | 3.992
- C-H: C#CC1C[C](N)OC1=O + hydrogen atom, [H] | 4.211
- C-H: C#CC1[CH]C(N)OC1=O + hydrogen atom, [H] | 4.381
- N-H: C#CC1CC([NH])OC1=O + hydrogen atom, [H] | 4.527
- C-C: [C]#C + NC1C[CH]C(=O)O1 | 5.074
- C-H: [C]#CC1CC(N)OC1=O + hydrogen atom, [H] | 5.800

## NCC1CSCS1

- C-C: [CH2]N + [CH]1CSCS1 | 3.243
- C-N: amino radical, [NH2] + [CH2]C1CSCS1 | 3.688
- C-H: NCC1CS[CH]S1 + hydrogen atom, [H] | 3.736
- C-H: N[CH]C1CSCS1 + hydrogen atom, [H] | 3.914
- C-H: NCC1[CH]SCS1 + hydrogen atom, [H] | 3.930
- C-H: NC[C]1CSCS1 + hydrogen atom, [H] | 3.987
- N-H: [NH]CC1CSCS1 + hydrogen atom, [H] | 4.305